Bond dissociation enthalpies, computed (isolated molecules, 298.15 K, some bonds left out, machine-learned potential, ±0.02 eV)

c1ccc(C2CS2)cc1:

bond	radicals formed	bond dissociation enthalpy (eV)
C-H	c1ccc([C]2CS2)cc1 + hydrogen atom, [H]	3.959
C-H	[CH]1SC1c1ccccc1 + hydrogen atom, [H]	4.272
C-C	phenyl radical, [c]1ccccc1 + [CH]1CS1	4.517
C-H	[c]1cccc(C2CS2)c1 + hydrogen atom, [H]	4.885
C-H	[c]1ccccc1C1CS1 + hydrogen atom, [H]	4.888
C-H	[c]1ccc(C2CS2)cc1 + hydrogen atom, [H]	4.897

c1ccc(CC2CS2)cc1:

bond	radicals formed	bond dissociation enthalpy (eV)
C-C	benzyl radical, [CH2]c1ccccc1 + [CH]1CS1	3.495
C-H	[CH](c1ccccc1)C1CS1 + hydrogen atom, [H]	3.718
C-H	c1ccc(C[C]2CS2)cc1 + hydrogen atom, [H]	4.363
C-H	[CH]1SC1Cc1ccccc1 + hydrogen atom, [H]	4.395
C-H	[c]1ccccc1CC1CS1 + hydrogen atom, [H]	4.875
C-H	[c]1cccc(CC2CS2)c1 + hydrogen atom, [H]	4.880
C-H	[c]1ccc(CC2CS2)cc1 + hydrogen atom, [H]	4.894

c1ccc(OC2CS2)cc1:

bond	radicals formed	bond dissociation enthalpy (eV)
C-O	phenoxy radical, [O]c1ccccc1 + [CH]1CS1	3.029
C-H	[CH]1SC1Oc1ccccc1 + hydrogen atom, [H]	4.306
C-H	c1ccc(O[C]2CS2)cc1 + hydrogen atom, [H]	4.317
C-H	[c]1cccc(OC2CS2)c1 + hydrogen atom, [H]	4.884
C-H	[c]1ccccc1OC1CS1 + hydrogen atom, [H]	4.911
C-H	[c]1ccc(OC2CS2)cc1 + hydrogen atom, [H]	4.929

c1coc(C2CS2)c1:

bond	radicals formed	bond dissociation enthalpy (eV)
C-H	c1coc([C]2CS2)c1 + hydrogen atom, [H]	4.005
C-H	[CH]1SC1c1ccco1 + hydrogen atom, [H]	4.355
C-C	[c]1ccco1 + [CH]1CS1	4.931
C-H	[c]1ccoc1C1CS1 + hydrogen atom, [H]	5.215
C-H	[c]1ccc(C2CS2)o1 + hydrogen atom, [H]	5.220
C-H	[c]1coc(C2CS2)c1 + hydrogen atom, [H]	5.221